Geometry and vibrations of O=S(=O)(c1cnc2ccccc2n1)[C@]12CCC[C@@H]1NCC2, C15H17N3O2S, calculated (gas phase, Å, at the energy minimum):

38
C15H17N3O2S
C -1.825 0.185 -3.417
H -2.948 1.909 -2.660
C -1.432 1.312 -1.197
H -0.236 1.555 -3.333
O -1.886 -1.524 -0.840
H 0.664 -1.178 -3.588
N -0.441 -0.266 1.549
H -1.114 2.353 -1.270
H 1.323 1.880 -1.410
H -1.788 1.138 -0.186
C 1.011 -0.121 5.434
H 2.542 -0.580 -2.612
S -0.488 -1.225 -0.932
C 0.040 -0.226 2.820
C 1.588 -0.994 4.549
C 1.240 0.795 -1.464
H 1.733 0.386 -0.584
H -2.131 0.521 -4.406
H -3.321 0.402 -1.837
H -2.042 -0.879 -3.332
N 1.698 -1.931 2.351
C -0.371 0.482 -3.131
C 0.147 -1.109 0.743
H -1.360 1.288 3.420
C -0.542 0.666 3.752
H 2.443 1.050 -3.275
H -0.501 1.392 5.750
O 0.392 -2.149 -1.601
C -0.061 0.714 5.033
C 1.872 0.255 -2.798
C -2.518 0.986 -2.276
H 1.373 -0.066 6.450
H 1.663 -2.625 0.409
C 1.112 -1.063 3.220
C -0.241 0.436 -1.593
N 0.779 -0.179 -3.699
C 1.222 -1.950 1.129
H 2.405 -1.642 4.831

Harmonic vibrations (cm^-1): 16, 37, 50, 111, 122, 152, 165, 178, 188, 227, 242, 255, 289, 300, 320, 376, 392, 412, 435, 478, 491, 511, 526, 537, 552, 590, 614, 627, 659, 666, 702, 722, 769, 778, 778, 786, 811, 837, 884, 891, 892, 899, 918, 960, 973, 980, 987, 990, 1009, 1010, 1017, 1028, 1048, 1097, 1115, 1137, 1147, 1155, 1169, 1184, 1190, 1198, 1226, 1228, 1250, 1271, 1273, 1278, 1281, 1294, 1302, 1327, 1339, 1354, 1359, 1365, 1366, 1400, 1412, 1439, 1488, 1492, 1496, 1498, 1506, 1513, 1524, 1528, 1585, 1608, 1658, 2960, 3057, 3060, 3069, 3072, 3076, 3108, 3123, 3130, 3135, 3148, 3191, 3201, 3208, 3211, 3216, 3533
Zero-point energy: 811.9 kJ/mol
Entropy at 298.15 K (vibrations below 60 cm^-1 counted as 60): 544.5 J/(mol K)
Rotational constants (GHz): 0.684, 0.187, 0.173